Computed enthalpies of isomers (isolated molecules, 298.15 K, ±1 kJ/mol):

**C4H4BrNO3**

isomer: ΔH relative to the lowest isomer listed (kJ/mol)
- O=CCC(=O)O/N=C\Br: 0
- O=CCC(=O)O/N=C/Br: 10

**C20H30N2O**

- C[C@H](C/C=N\c1ccccc1)[C@H]1[C@H](CO)CC[C@@H]2CCCN[C@@H]21: 0
- C[C@H](C/C=N\c1ccccc1)[C@H]1[C@@H](CO)CC[C@H]2CCCN[C@@H]21: 4
- C[C@H](C/C=N/c1ccccc1)[C@H]1[C@H](CO)CC[C@@H]2CCCN[C@@H]21: 11
- C[C@H](C/C=N\c1ccccc1)[C@H]1[C@@H](CO)CC[C@@H]2CCCN[C@@H]21: 44

**C5H8O2S**

- C[S@](=O)[C@@H]1CCC1=O: 0
- C[S@](=O)[C@H]1CCC1=O: 5

**C10H17BrN2O2**

- C[C@H](N)[C@]1(C(=O)O)C[C@@H](N)C[C@H]2C[C@]21Br: 0
- C[C@H](N)[C@]1(C(=O)O)C[C@H](N)C[C@H]2C[C@]21Br: 6
- C[C@H](N)[C@]1(C(=O)O)C[C@H](N)C[C@@H]2C[C@]21Br: 96

**C10H13NO2S**

- CN(C)C(=O)/C=C\[C@H](O)c1cccs1: 0
- CN(C)C(=O)/C=C/[C@H](O)c1cccs1: 5

**C6H12O3**

- CO/C=C(\O)CCOC: 0
- CO/C=C(/O)CCOC: 6

**C14H18ClF3N4O2**

- OCCN[C@H]1Cc2nc(Cl)ccc2[C@@H]1N(C/C=N/O)CC(F)(F)F: 0
- OCCN[C@H]1Cc2nc(Cl)ccc2[C@H]1N(C/C=N/O)CC(F)(F)F: 11
- OCCN[C@H]1Cc2nc(Cl)ccc2[C@@H]1N(C/C=N\O)CC(F)(F)F: 14
- OCCN[C@H]1Cc2nc(Cl)ccc2[C@H]1N(C/C=N\O)CC(F)(F)F: 17

**C13H20N4O3**

- O=[N+]([O-])[C@]12CCC[C@@H](CCCc3cnno3)[C@H]1CNC2: 0
- O=[N+]([O-])[C@]12CCC[C@H](CCCc3cnno3)[C@H]1CNC2: 5
- O=[N+]([O-])[C@]12CCC[C@@H](CCCc3cnno3)[C@@H]1CNC2: 10
- O=[N+]([O-])[C@]12CCC[C@H](CCCc3cnno3)[C@@H]1CNC2: 26